Bond dissociation enthalpies of C#CC(=CC=C)C(=O)CCO (calculated, gas phase, 298.15 K, ±0.5 kcal/mol)

bond: radicals formed, bond dissociation enthalpy (kcal/mol)
C-C: C#CC(=CC=C)C([CH2])=O + [CH2]O, 82.9
C-C: C#CC([C]=O)=CC=C + [CH2]CO, 87.6
C-C: C#C[C]=CC=C + O=[C]CCO, 89.2
C-H: C#CC(=CC=C)C(=O)[CH]CO + hydrogen atom ([H]), 93.2
C-H: C#CC(=CC=C)C(=O)C[CH]O + hydrogen atom ([H]), 95.0
C-O: C#CC(=CC=C)C(=O)C[CH2] + hydroxyl radical ([OH]), 96.1
C-H: C#CC(=C[C]=C)C(=O)CCO + hydrogen atom ([H]), 97.6
O-H: C#CC(=CC=C)C(=O)CC[O] + hydrogen atom ([H]), 108.0
C-H: C#CC(=[C]C=C)C(=O)CCO + hydrogen atom ([H]), 112.0
C-H: [CH]=CC=C(C#C)C(=O)CCO + hydrogen atom ([H]), 112.1
C-C: [CH]=C(C#C)C(=O)CCO + vinyl radical ([CH]=C), 121.3
C-H: [C]#CC(=CC=C)C(=O)CCO + hydrogen atom ([H]), 129.3
C-C: [C]#C + C=CC=[C]C(=O)CCO, 139.6